Reaction enthalpies from bond strengths (computed, gas phase, 298.15 K, bond dissociation enthalpies in kJ/mol, ±2 kJ/mol)

[N-]=[N+]=CC(=O)C[N+](=O)[O-] + F → O=[N+]([O-])CF + [N-]=[N+]=CC=O: ΔH 79 kJ/mol
  broken: C-C in [N-]=[N+]=CC(=O)C[N+](=O)[O-] 335, F-H in F 570
  formed: C-F in O=[N+]([O-])CF 455, C-H in [N-]=[N+]=CC=O 371

CC(C)CC(=O)Cl + OO → O=C(O)Cl + CC(C)CO: ΔH -250 kJ/mol
  broken: C-C in CC(C)CC(=O)Cl 367, O-O in OO 210
  formed: C-O in O=C(O)Cl 432, C-O in CC(C)CO 395

COCC(=O)Cl + O → COCC(=O)O + Cl: ΔH -37 kJ/mol
  broken: C-Cl in COCC(=O)Cl 351, O-H in O 496
  formed: C-O in COCC(=O)O 453, Cl-H in Cl 431

N#CCC(=O)Cl + S → N#CCS + O=CCl: ΔH 39 kJ/mol
  broken: C-C in N#CCC(=O)Cl 310, S-H in S 380
  formed: C-S in N#CCS 269, C-H in O=CCl 382

N#Cc1ccc(CC(=O)Cl)cc1 + [H][H] → C#N + O=C(Cl)Cc1ccccc1: ΔH -8 kJ/mol
  broken: C-C in N#Cc1ccc(CC(=O)Cl)cc1 558, H-H in [H][H] 435
  formed: C-H in C#N 528, C-H in O=C(Cl)Cc1ccccc1 473